Proton affinities of O=C(NCC(F)(F)F)c1cccc(F)c1 (calculated, gas phase, 298.15 K, machine-learned potential, ±0.6 kcal/mol):

| ion formed | atom | proton affinity (kcal/mol) |
| --- | --- | --- |
| [OH+]=C(NCC(F)(F)F)c1cccc(F)c1 | O | 206.3 |